**Conformers of S/C=C/c1cccc(Oc2ccccc2)c1 (computed, isolated molecules, atoms numbered as in the SMILES, hydrogens last, ±0.4 kJ/mol)**

conformer: shape, ΔE (kJ/mol)
1: H17-S1-C2-C3 1°; C2-C3-C4-C5 -167°; C7-C8-O9-C10 151°; C8-O9-C10-C11 -49°, 0.00
2: H17-S1-C2-C3 157°; C2-C3-C4-C5 167°; C7-C8-O9-C10 -148°; C8-O9-C10-C11 47°, 0.58
3: H17-S1-C2-C3 -1°; C2-C3-C4-C5 173°; C7-C8-O9-C10 -39°; C8-O9-C10-C11 143°, 0.87
4: H17-S1-C2-C3 1°; C2-C3-C4-C5 12°; C7-C8-O9-C10 150°; C8-O9-C10-C11 136°, 1.12
5: H17-S1-C2-C3 -1°; C2-C3-C4-C5 -12°; C7-C8-O9-C10 43°; C8-O9-C10-C11 38°, 1.36